**Computed heats of reaction (gas phase, 298.15 K, ±0.02 eV)**

reaction: reaction enthalpy (eV) | ΔG (eV)
CPOC(C)=O + C ⇌ CC + CPOC=O: 0.443 | 0.432
CPOC(C)=O + ClCl ⇌ CC(=O)OPCCl + Cl: -1.103 | -1.074
[N-]=[N+]=NC=CS + C=CC=C ⇌ [N-]=[N+]=NC1CC=CCC1S: -1.640 | -0.991
[N-]=[N+]=NC=CS + O ⇌ [N-]=[N+]=NC(O)CS: -0.554 | -0.052
COC(=S)CCCl + C ⇌ CCCl + COC(C)=S: 0.068 | -0.044
COC(=S)CCCl + O ⇌ COC(=S)CCO + Cl: 0.153 | 0.189
CC(=[N+]=[N-])C(C)(C)C + O ⇌ CC(O)C(C)(C)C + N#N: -2.559 | -2.507
CC(=[N+]=[N-])C(C)(C)C + C ⇌ CC + CC(=[N+]=[N-])C(C)C: 0.228 | 0.155
O=S(=O)(O)CCF + ClCl ⇌ O=S(=O)(O)C(Cl)CF + Cl: -0.968 | -0.938
O=S(=O)(O)CCF + ClCl ⇌ O=S(=O)(O)CC(F)Cl + Cl: -1.244 | -1.226
C#CC1NC1C=O + C ⇌ C#C + CC1NC1C=O: 0.139 | 0.141
C#CC1NC1C=O + CN ⇌ C#CC1NC1C=NC + O: -0.254 | -0.201